## Computed vibrations (gas phase, harmonic)

### C(=N\[C@H]1CCNSCC1)/c1cnc2ncccc2n1, C13H15N5S

Harmonic vibrations (cm^-1): 18, 24, 45, 72, 81, 153, 155, 188, 213, 275, 289, 314, 332, 342, 356, 414, 447, 449, 504, 510, 526, 549, 559, 589, 604, 608, 632, 675, 691, 755, 782, 788, 808, 841, 850, 873, 890, 918, 955, 967, 977, 983, 995, 997, 1007, 1009, 1050, 1059, 1101, 1122, 1128, 1154, 1195, 1203, 1210, 1230, 1245, 1276, 1298, 1308, 1317, 1336, 1352, 1364, 1370, 1387, 1392, 1398, 1416, 1431, 1438, 1480, 1490, 1499, 1503, 1506, 1514, 1599, 1614, 1645, 1698, 2968, 3039, 3043, 3045, 3047, 3051, 3083, 3087, 3101, 3105, 3170, 3194, 3200, 3216, 3565
Zero-point energy: 7.454 eV
Entropy at 298.15 K (vibrations below 60 cm^-1 counted as 60): 531.5 J/(mol K)
Rotational constants (GHz): 1.254, 0.121, 0.116

### CCNS(=O)(=O)COC, C4H11NO3S

Harmonic vibrations (cm^-1): 42, 65, 92, 132, 165, 177, 220, 255, 280, 354, 362, 439, 461, 504, 559, 607, 760, 819, 881, 933, 969, 984, 1098, 1144, 1153, 1168, 1184, 1190, 1233, 1298, 1308, 1340, 1386, 1398, 1423, 1458, 1465, 1487, 1500, 1503, 1508, 1526, 1528, 3016, 3028, 3037, 3046, 3111, 3115, 3120, 3129, 3141, 3160, 3566
Zero-point energy: 4.515 eV
Entropy at 298.15 K (vibrations below 60 cm^-1 counted as 60): 430.8 J/(mol K)
Rotational constants (GHz): 2.012, 0.985, 0.810